## Bonds broken and formed (calculated, isolated molecules, 298.15 K, bond dissociation enthalpies in kJ/mol, machine-learned potential, ±2 kJ/mol)

ONCCOc1cc(O)cc(Cl)n1 + hydrogen chloride (Cl) -> ONCCOc1cc(O)c(Cl)c(Cl)n1 + hydrogen ([H][H]): ΔH 62 kJ/mol
  broken: C-H in ONCCOc1cc(O)cc(Cl)n1 487, Cl-H in hydrogen chloride (Cl) 431
  formed: C-Cl in ONCCOc1cc(O)c(Cl)c(Cl)n1 421, H-H in hydrogen ([H][H]) 435

ONCOc1nc[nH]n1 + hydrogen ([H][H]) -> Oc1nc[nH]n1 + CNO: ΔH -55 kJ/mol
  broken: O-C in ONCOc1nc[nH]n1 291, H-H in hydrogen ([H][H]) 435
  formed: O-H in Oc1nc[nH]n1 381, C-H in CNO 400